## Cube of single atoms of C and S, C17S, calculated

Start (Å):
C -0.01 0.08 0.02
C 1.29 -0.02 -0.04
C 2.64 -0.08 -0.12
C 2.71 1.19 0.03
C 2.83 2.47 -0.02
C 1.71 2.78 0.06
C 0.49 2.79 -0.01
C -0.08 1.93 0.01
C 0.06 -0.01 2.07
C 2.02 0.02 2.84
C 2.76 0.50 2.68
C 2.79 1.81 2.79
C 2.48 2.81 2.63
C 1.14 2.86 2.72
C 0.02 2.52 2.87
C -0.08 1.20 2.82
S 2.91 0.07 1.41
C -0.13 2.72 1.33

Relaxed: C17S
Energy released: 49.0 eV, ±2%

Relaxed positions (Å):
C (-0.17, 0.42, -0.48); C (0.92, 0.02, -0.05); C (2.31, 0.10, 0.29); C (2.95, 1.24, -0.09); C (2.29, 2.25, -0.65); C (1.51, 3.24, -0.88); C (0.22, 2.90, -0.43); C (-0.56, 1.79, -0.25); C (0.99, 0.15, 2.99); C (2.34, -0.13, 2.88); C (3.17, 0.63, 3.78); C (3.04, 1.87, 3.63); C (2.25, 2.95, 3.46); C (1.22, 3.06, 2.75); C (0.09, 2.43, 2.17); C (0.29, 1.11, 2.60); S (3.06, -0.97, 1.52); C (-0.34, 2.62, 0.84)

* * *

## Pair of linked rings of single atoms of C and N, C12N12

Start (Å):
N 2.98 0.01 -0.04
C 2.55 1.48 0.04
N 1.53 2.49 0.07
C 0.10 2.92 -0.06
N -1.58 2.67 -0.06
C -2.60 1.49 0.03
N -3.00 0.07 -0.01
C -2.62 -1.36 -0.06
N -1.49 -2.63 0.09
C -0.05 -2.98 -0.02
N 1.46 -2.48 0.06
C 2.46 -1.49 0.07
N 6.24 0.07 -0.04
C 5.72 -0.03 1.52
N 4.46 0.02 2.48
C 3.07 -0.04 2.97
N 1.49 0.03 2.60
C 0.40 0.05 1.53
N 0.13 0.02 0.06
C 0.48 -0.01 -1.50
N 1.65 0.07 -2.77
C 3.11 0.06 -2.99
N 4.57 0.10 -2.59
C 5.59 0.12 -1.47

Relaxed: C4N4 and 4 C2N2
Energy released: 1020 kcal/mol, ±2%

Relaxed positions (Å):
N 2.12 2.25 0.29
C 1.88 3.31 -0.11
N 1.62 4.51 -0.54
C 1.40 5.60 -0.94
N -0.46 2.60 -1.92
C -1.15 1.70 -2.12
N -1.95 0.69 -2.35
C -2.66 -0.24 -2.54
N -0.88 -2.97 0.45
C 0.23 -3.18 0.21
N 1.50 -3.40 -0.05
C 2.65 -3.52 -0.25
N 4.72 -0.79 0.65
C 5.77 -0.95 1.43
N 5.42 -1.53 2.61
C 5.37 -2.02 3.69
N 1.72 -0.83 1.89
C 0.75 -0.26 1.65
N -0.36 0.38 1.36
C -1.35 0.94 1.05
N 0.90 -0.50 -1.60
C 2.04 -0.39 -1.41
N 3.36 -0.23 -1.28
C 4.00 -0.53 -0.27

Heated to 2200 K, 1.5 ps at each temperature: 6 C2N2

* * *

## Star of single atoms of Si, Si21

Start (Å):
Si 0.05 7.64 0.03
Si -0.69 5.53 0.08
Si -1.44 3.48 0.04
Si -2.07 1.47 -0.01
Si -2.70 -0.69 -0.03
Si -3.40 -2.85 0.04
Si -4.09 -4.93 -0.02
Si -2.03 -4.44 0.05
Si -0.22 -3.10 -0.05
Si 1.44 -1.87 -0.01
Si 3.32 -0.43 0.04
Si 5.13 0.80 0.13
Si 7.02 2.22 0.07
Si 3.26 2.38 -0.09
Si 1.02 2.51 0.01
Si -3.38 2.33 -0.10
Si -5.60 2.36 0.01
Si -5.17 0.82 0.02
Si 1.99 -4.36 -0.00
Si 3.82 -5.69 -0.12
Si 3.36 -2.83 -0.01

Relaxed: Si21
Energy released: 3028 kJ/mol, ±2%